# Heats of reaction, calculated (isolated molecules, 298.15 K, machine-learned potential, ±0.03 eV)

reaction	type	heat of reaction (eV)	ΔG (eV)
CSc1onc(S(C)(=O)=O)c1[N+](=O)[O-] + O ⇌ CSc1cc(S(C)(=O)=O)no1 + O[N+](=O)[O-]	reverse of the nitration of the aromatic ring with nitric acid	0.898	0.808